**Conformers (computed, gas phase, atoms numbered as in the SMILES, hydrogens last, machine-learned potential, ±0.1 kcal/mol)**

CP(C)/C(O)=C/C(=O)Cc1ccc(Cl)cc1

| conformer | shape | relative energy (kcal/mol) |
| --- | --- | --- |
| 1 | C1-P2-C4-O5 55°; P2-C4-O5-H23 176°; C4-C6-C7-O8 0°; C6-C7-C9-C10 56°; C7-C9-C10-C11 -109°; hydrogen bond O5-H···O8 1.65 Å | 0.00 |
| 2 | C1-P2-C4-O5 56°; P2-C4-O5-H23 -179°; C4-C6-C7-O8 1°; C6-C7-C9-C10 78°; C7-C9-C10-C11 65°; hydrogen bond O5-H···O8 1.67 Å | 0.41 |

CP(C)CC(=O)/C=C(/O)C(N)=O

| conformer | shape | relative energy (kcal/mol) |
| --- | --- | --- |
| 1 | C1-P2-C4-C5 -55°; P2-C4-C5-O6 84°; C4-C5-C7-C8 -179°; C7-C8-O9-H22 -179°; C7-C8-C10-N11 -1°; hydrogen bond O9-H···O12 1.80 Å; hydrogen bond N11-H···O6 1.69 Å | 0.00 |
| 2 | C1-P2-C4-C5 -169°; P2-C4-C5-O6 104°; C4-C5-C7-C8 179°; C7-C8-O9-H22 -180°; C7-C8-C10-N11 0°; hydrogen bond O9-H···O12 1.80 Å; hydrogen bond N11-H···O6 1.69 Å | 0.40 |
| 3 | C1-P2-C4-C5 171°; P2-C4-C5-O6 -103°; C4-C5-C7-C8 179°; C7-C8-O9-H22 179°; C7-C8-C10-N11 1°; hydrogen bond O9-H···O12 1.81 Å; hydrogen bond N11-H···O6 1.69 Å | 0.40 |
| 4 | C1-P2-C4-C5 -74°; P2-C4-C5-O6 99°; C4-C5-C7-C8 -180°; C7-C8-O9-H22 -180°; C7-C8-C10-N11 -1°; hydrogen bond O9-H···O12 1.81 Å; hydrogen bond N11-H···O6 1.69 Å | 0.42 |
| 5 | C1-P2-C4-C5 -78°; P2-C4-C5-O6 16°; C4-C5-C7-C8 179°; C7-C8-O9-H22 179°; C7-C8-C10-N11 1°; hydrogen bond O9-H···O12 1.80 Å; hydrogen bond N11-H···O6 1.70 Å | 2.06 |